**Computed bond strengths (isolated molecules, 298.15 K, from a machine-learned potential, ±2 kJ/mol)**

**CC(C)C1(CCc2nccnn2)CCCC(C(F)F)C1**

bond	radicals formed	bond dissociation enthalpy (kJ/mol)
C-C	[CH2]C1(C(C)C)CCCC(C(F)F)C1 + [CH2]c1nccnn1	329.2
C-C	C[CH]C (isopropyl radical) + FC(F)C1CCC[C](CCc2nccnn2)C1	334.9
C-C	[CH3] (methyl radical) + C[CH]C1(CCc2nccnn2)CCCC(C(F)F)C1	350.4
C-C	CC(C)[C]1CCCC(C(F)F)C1 + [CH2]Cc1nccnn1	355.5
C-H	CC(C)C1(C[CH]c2nccnn2)CCCC(C(F)F)C1 + [H] (hydrogen atom)	367.9
C-H	C[C](C)C1(CCc2nccnn2)CCCC(C(F)F)C1 + [H] (hydrogen atom)	397.3
C-C	CC(C)C1(CCc2nccnn2)C[CH]CCC1 + F[CH]F	399.8
C-H	CC(C)C1([CH]Cc2nccnn2)CCCC(C(F)F)C1 + [H] (hydrogen atom)	402.7
C-H	CC(C)C1(CCc2nccnn2)[CH]C(C(F)F)CCC1 + [H] (hydrogen atom)	404.8
C-H	CC(C)C1(CCc2nccnn2)[CH]CCC(C(F)F)C1 + [H] (hydrogen atom)	411.3
C-H	CC(C)C1(CCc2nccnn2)C[CH]CC(C(F)F)C1 + [H] (hydrogen atom)	411.9
C-H	CC(C)C1(CCc2nccnn2)CCC[C](C(F)F)C1 + [H] (hydrogen atom)	413.0
C-H	CC(C)C1(CCc2nccnn2)CC[CH]C(C(F)F)C1 + [H] (hydrogen atom)	415.7
C-H	[CH2]C(C)C1(CCc2nccnn2)CCCC(C(F)F)C1 + [H] (hydrogen atom)	422.8
C-H	CC(C)C1(CCc2nccnn2)CCCC([C](F)F)C1 + [H] (hydrogen atom)	424.3
C-C	[CH2]CC1(C(C)C)CCCC(C(F)F)C1 + [c]1nccnn1	438.4
C-H	CC(C)C1(CCc2n[c]cnn2)CCCC(C(F)F)C1 + [H] (hydrogen atom)	439.4
C-H	CC(C)C1(CCc2nc[c]nn2)CCCC(C(F)F)C1 + [H] (hydrogen atom)	459.1
C-F	CC(C)C1(CCc2nccnn2)CCCC([CH]F)C1 + [F] (fluorine atom)	512.3

**CCc1cccnc1Br**

bond	radicals formed	bond dissociation enthalpy (kJ/mol)
C-Br	CCc1[c]nccc1 + [Br] (bromine atom)	325.3
C-C	[CH3] (methyl radical) + [CH2]c1cccnc1Br	327.7
C-H	C[CH]c1cccnc1Br + [H] (hydrogen atom)	367.7
C-H	[CH2]Cc1cccnc1Br + [H] (hydrogen atom)	427.4
C-C	[CH2]C (ethyl radical) + Brc1[c]cccn1	438.0
C-H	CCc1cc[c]nc1Br + [H] (hydrogen atom)	454.0
C-H	CCc1[c]ccnc1Br + [H] (hydrogen atom)	468.9
C-H	CCc1c[c]cnc1Br + [H] (hydrogen atom)	476.1